# Reaction thermochemistry, calculated (gas phase, 298.15 K, ±0.6 kcal/mol)

reaction: type | ΔH (kcal/mol)
NCCC(=O)CCO -> C=CC(=O)CCN + O: loss of water | 10.4
COc1nn[nH]c1N + ClCl -> Nc1[nH]nnc1OCCl + Cl: chlorination of a saturated carbon | -30.1
CC(C)CC(=O)CBr + CN -> CN=C(CBr)CC(C)C + O: imine formation with methylamine | -1.5
C=CC1CCC(F)CC1 + Br -> FC1CCC(CCBr)CC1: addition of hydrogen bromide to the C=C bond | -17.0
C=CCC=CCOC=C + Br -> C=CCC(Br)CCOC=C: addition of hydrogen bromide to the C=C bond | -18.2
NCC=CC(=O)CCl + C -> C=CCN + CC(=O)CCl: exchange of groups with methane | 5.6